# Bond lengths and angles (calculated, gas phase, atoms numbered as in the SMILES, hydrogens last)

## COO[C@H]1CCC[C@H](C(N)=O)C1

bond	length (Å)
C1-O2	1.413
O2-O3	1.454
O3-C4	1.429
C4-C5	1.521
C5-C6	1.526
C6-C7	1.524
C7-C8	1.527
C8-C9	1.515
C9-N10	1.360
C9=O11	1.217
C8-C12	1.531
C12-C4	1.520
C1-H13	1.089
C1-H14	1.088
C1-H15	1.091
C4-H16	1.094
C5-H17	1.093
C5-H18	1.090
C6-H19	1.092
C6-H20	1.091
C7-H21	1.092
C7-H22	1.091
C8-H23	1.093
N10-H24	1.004
N10-H25	1.001
C12-H26	1.089
C12-H27	1.092

angle	value (degrees)
C1-O2-O3	104.9
O2-O3-C4	106.7
O3-C4-C5	104.9
O3-C4-C12	111.4
C5-C4-C12	111.7
C4-C5-C6	112.1
C5-C6-C7	111.3
C6-C7-C8	110.8
C7-C8-C9	110.6
C7-C8-C12	110.4
C9-C8-C12	108.7
C8-C9-N10	115.4
C8-C9-O11	122.5
N10-C9-O11	122.1

## COO[C@H]1CCC[C@@H](C(N)=O)C1

bond	length (Å)
C1-O2	1.412
O2-O3	1.457
O3-C4	1.421
C4-C5	1.517
C5-C6	1.526
C6-C7	1.524
C7-C8	1.529
C8-C9	1.516
C9-N10	1.360
C9=O11	1.216
C8-C12	1.531
C12-C4	1.519
C1-H13	1.088
C1-H14	1.090
C1-H15	1.090
C4-H16	1.096
C5-H17	1.090
C5-H18	1.093
C6-H19	1.090
C6-H20	1.094
C7-H21	1.091
C7-H22	1.092
C8-H23	1.095
N10-H24	1.001
N10-H25	1.004
C12-H26	1.092
C12-H27	1.090

angle	value (degrees)
C1-O2-O3	105.0
O2-O3-C4	106.2
O3-C4-C5	105.4
O3-C4-C12	112.1
C5-C4-C12	111.4
C4-C5-C6	110.2
C5-C6-C7	111.4
C6-C7-C8	111.0
C7-C8-C9	109.9
C7-C8-C12	110.3
C9-C8-C12	109.2
C8-C9-N10	115.8
C8-C9-O11	122.1
N10-C9-O11	122.1

## CC[C@H]1C[C@H]2OCC[C@@H]2[C@H]2CS[C@@]2(NB(O)O)C1

bond	length (Å)
C1-C2	1.523
C2-C3	1.531
C3-C4	1.527
C4-C5	1.510
C5-O6	1.421
O6-C7	1.419
C7-C8	1.535
C8-C9	1.545
C9-C10	1.515
C10-C11	1.540
C11-S12	1.826
S12-C13	1.871
C13-N14	1.437
N14-B15	1.416
B15-O16	1.375
B15-O17	1.377
C13-C18	1.526
C18-C3	1.536
C9-C5	1.532
C13-C10	1.560
C1-H19	1.091
C1-H20	1.090
C1-H21	1.089
C2-H22	1.092
C2-H23	1.094
C3-H24	1.096
C4-H25	1.092
C4-H26	1.095
C5-H27	1.103
C7-H28	1.095
C7-H29	1.087
C8-H30	1.088
C8-H31	1.090
C9-H32	1.093
C10-H33	1.090
C11-H34	1.088
C11-H35	1.086
N14-H36	1.007
O16-H37	0.956
O17-H38	0.955
C18-H39	1.090
C18-H40	1.094

angle	value (degrees)
C1-C2-C3	113.8
C2-C3-C4	109.7
C2-C3-C18	110.4
C4-C3-C18	112.0
C3-C4-C5	114.1
C4-C5-O6	108.8
C4-C5-C9	116.1
O6-C5-C9	104.6
C5-O6-C7	105.3
O6-C7-C8	105.9
C7-C8-C9	103.6
C8-C9-C10	112.8
C8-C9-C5	103.0
C10-C9-C5	113.6

## NCc1coc(CO)n1

bond	length (Å)
N1-C2	1.460
C2-C3	1.493
C3:C4	1.349
C4:O5	1.375
O5:C6	1.345
C6-C7	1.489
C7-O8	1.405
C6:N9	1.289
N9:C3	1.399
N1-H10	1.012
N1-H11	1.012
C2-H12	1.090
C2-H13	1.089
C4-H14	1.073
C7-H15	1.092
C7-H16	1.093
O8-H17	0.964

angle	value (degrees)
N1-C2-C3	114.7
C2-C3-C4	130.6
C2-C3-N9	121.3
C4-C3-N9	108.1
C3-C4-O5	108.5
C4-O5-C6	103.9
O5-C6-C7	119.3
O5-C6-N9	114.9
C7-C6-N9	125.9
C6-C7-O8	110.5
C6-N9-C3	104.6